## Conformers, computed (gas phase, atoms numbered as in the SMILES, hydrogens last, ±0.1 kcal/mol)

### CC(=O)OC/C=C/C[N+](=O)[O-]

| conformer | shape | relative energy (kcal/mol) |
| --- | --- | --- |
| 1 | C1-C2-O4-C5 -180°; C2-O4-C5-C6 78°; O4-C5-C6-C7 117°; C6-C7-C8-N9 121°; C7-C8-N9-O10 61° | 0.00 |
| 2 | C1-C2-O4-C5 -180°; C2-O4-C5-C6 179°; O4-C5-C6-C7 0°; C6-C7-C8-N9 116°; C7-C8-N9-O10 64° | 0.15 |
| 3 | C1-C2-O4-C5 178°; C2-O4-C5-C6 -88°; O4-C5-C6-C7 0°; C6-C7-C8-N9 118°; C7-C8-N9-O10 64° | 0.22 |
| 4 | C1-C2-O4-C5 177°; C2-O4-C5-C6 -83°; O4-C5-C6-C7 118°; C6-C7-C8-N9 -117°; C7-C8-N9-O10 -66° | 0.24 |

### CC(=O)OC/C=C\C[N+](=O)[O-]

| conformer | shape | relative energy (kcal/mol) |
| --- | --- | --- |
| 1 | C1-C2-O4-C5 -177°; C2-O4-C5-C6 82°; O4-C5-C6-C7 -119°; C6-C7-C8-N9 -89°; C7-C8-N9-O10 79° | 0.00 |
| 2 | C1-C2-O4-C5 176°; C2-O4-C5-C6 -83°; O4-C5-C6-C7 109°; C6-C7-C8-N9 -123°; C7-C8-N9-O10 -180° | 0.95 |
| 3 | C1-C2-O4-C5 177°; C2-O4-C5-C6 -114°; O4-C5-C6-C7 81°; C6-C7-C8-N9 -111°; C7-C8-N9-O10 81° | 1.48 |
| 4 | C1-C2-O4-C5 179°; C2-O4-C5-C6 77°; O4-C5-C6-C7 107°; C6-C7-C8-N9 94°; C7-C8-N9-O10 93° | 2.06 |
| 5 | C1-C2-O4-C5 178°; C2-O4-C5-C6 76°; O4-C5-C6-C7 105°; C6-C7-C8-N9 95°; C7-C8-N9-O10 -91° | 2.11 |

### CC(C)(C)C/C=C/CC(=O)N=[N+]=[N-]

| conformer | shape | relative energy (kcal/mol) |
| --- | --- | --- |
| 1 | C1-C2-C5-C6 -63°; C2-C5-C6-C7 112°; C6-C7-C8-C9 124°; C7-C8-C9-O10 3°; C8-C9-N11-N12 180° | 0.00 |
| 2 | C1-C2-C5-C6 -61°; C2-C5-C6-C7 113°; C6-C7-C8-C9 112°; C7-C8-C9-O10 101°; C8-C9-N11-N12 177° | 0.03 |
| 3 | C1-C2-C5-C6 60°; C2-C5-C6-C7 113°; C6-C7-C8-C9 111°; C7-C8-C9-O10 -113°; C8-C9-N11-N12 -178° | 0.08 |
| 4 | C1-C2-C5-C6 64°; C2-C5-C6-C7 -114°; C6-C7-C8-C9 112°; C7-C8-C9-O10 -115°; C8-C9-N11-N12 -178° | 0.28 |

### CC(C)(C)C/C=C/CC(F)(F)F

| conformer | shape | relative energy (kcal/mol) |
| --- | --- | --- |
| 1 | C1-C2-C5-C6 179°; C2-C5-C6-C7 116°; C6-C7-C8-C9 118°; C7-C8-C9-F10 178° | 0.00 |
| 2 | C1-C2-C5-C6 179°; C2-C5-C6-C7 112°; C6-C7-C8-C9 -120°; C7-C8-C9-F10 62° | 0.28 |
| 3 | C1-C2-C5-C6 180°; C2-C5-C6-C7 115°; C6-C7-C8-C9 1°; C7-C8-C9-F10 -61° | 1.79 |
| 4 | C1-C2-C5-C6 62°; C2-C5-C6-C7 3°; C6-C7-C8-C9 120°; C7-C8-C9-F10 178° | 3.77 |
| 5 | C1-C2-C5-C6 63°; C2-C5-C6-C7 0°; C6-C7-C8-C9 0°; C7-C8-C9-F10 -61° | 5.98 |

### CC(C)(C)C/C=C\CC(F)(F)F

| conformer | shape | relative energy (kcal/mol) |
| --- | --- | --- |
| 1 | C1-C2-C5-C6 -64°; C2-C5-C6-C7 110°; C6-C7-C8-C9 -128°; C7-C8-C9-F10 61° | 0.00 |
| 2 | C1-C2-C5-C6 -64°; C2-C5-C6-C7 106°; C6-C7-C8-C9 114°; C7-C8-C9-F10 -63° | 0.04 |
| 3 | C1-C2-C5-C6 176°; C2-C5-C6-C7 108°; C6-C7-C8-C9 106°; C7-C8-C9-F10 -63° | 0.04 |

### CC(C)(C)C/C=C\CC(N)=O

| conformer | shape | relative energy (kcal/mol) |
| --- | --- | --- |
| 1 | C1-C2-C5-C6 56°; C2-C5-C6-C7 108°; C6-C7-C8-C9 95°; C7-C8-C9-N10 -21°; C8-C9-N10-H27 7° | 0.00 |
| 2 | C1-C2-C5-C6 64°; C2-C5-C6-C7 129°; C6-C7-C8-C9 -109°; C7-C8-C9-N10 32°; C8-C9-N10-H27 -6° | 0.21 |
| 3 | C1-C2-C5-C6 -65°; C2-C5-C6-C7 105°; C6-C7-C8-C9 -108°; C7-C8-C9-N10 -15°; C8-C9-N10-H27 17° | 0.51 |
| 4 | C1-C2-C5-C6 55°; C2-C5-C6-C7 108°; C6-C7-C8-C9 -130°; C7-C8-C9-N10 102°; C8-C9-N10-H27 -13° | 0.69 |